Computed conformers of C=COCC(=C)COC (isolated molecules, atoms numbered as in the SMILES, hydrogens last, ±0.004 eV)

conformer: shape, relative energy (eV)
- 1: C1-C2-O3-C4 0°; C2-O3-C4-C5 177°; O3-C4-C5-C6 122°; C4-C5-C7-O8 -55°; C5-C7-O8-C9 173°, 0.000
- 2: C1-C2-O3-C4 -1°; C2-O3-C4-C5 -178°; O3-C4-C5-C6 -122°; C4-C5-C7-O8 57°; C5-C7-O8-C9 70°, 0.003
- 3: C1-C2-O3-C4 0°; C2-O3-C4-C5 -178°; O3-C4-C5-C6 -125°; C4-C5-C7-O8 174°; C5-C7-O8-C9 178°, 0.008
- 4: C1-C2-O3-C4 0°; C2-O3-C4-C5 -180°; O3-C4-C5-C6 4°; C4-C5-C7-O8 -53°; C5-C7-O8-C9 178°, 0.009
- 5: C1-C2-O3-C4 1°; C2-O3-C4-C5 -82°; O3-C4-C5-C6 -10°; C4-C5-C7-O8 -68°; C5-C7-O8-C9 -75°, 0.020